## Electron affinities of radicals, calculated (gas phase, 298.15 K, ±0.03 eV)

radical	anion	electron affinity (eV)
C=C(C)C(C)([NH])C#N	C=C(C)C(C)([NH-])C#N	1.789
COC(=O)C1CCC(=O)[C](C(C)(C)C)C1	COC(=O)C1CCC(=O)[C-](C(C)(C)C)C1	1.834
COC(=O)[C]1CCC(=O)C(C(C)(C)C)C1	COC(=O)[C-]1CCC(=O)C(C(C)(C)C)C1	1.869
COC(=O)C1C[CH]C(=O)C(C(C)(C)C)C1	COC(=O)C1C[CH-]C(=O)C(C(C)(C)C)C1	1.942
CC[C]1C(=O)NC1OC(C)=O	CC[C-]1C(=O)NC1OC(C)=O	1.981
CC(=O)Oc1cccc(C[CH]S(C)(=O)=O)c1	CC(=O)Oc1cccc(C[CH-]S(C)(=O)=O)c1	2.096
CC(=O)OC(=O)Cc1ccc([NH])cc1	CC(=O)OC(=O)Cc1ccc([NH-])cc1	2.127
[CH2]S(=O)(=O)CCc1cccc(OC(C)=O)c1	[CH2-]S(=O)(=O)CCc1cccc(OC(C)=O)c1	2.261
[CH2]C(=O)OC1NC(=O)C1CC	[CH2-]C(=O)OC1NC(=O)C1CC	2.298
CC(=O)OC(=O)[CH]c1ccc(N)cc1	CC(=O)OC(=O)[CH-]c1ccc(N)cc1	2.330
C#Cc1cnccc1C[O]	C#Cc1cnccc1C[O-]	2.477
[CH2]C(=O)Oc1cccc(CCS(C)(=O)=O)c1	[CH2-]C(=O)Oc1cccc(CCS(C)(=O)=O)c1	2.508
[CH2]C(=O)OC(=O)Cc1ccc(N)cc1	[CH2-]C(=O)OC(=O)Cc1ccc(N)cc1	2.517
[CH2]S(=O)(=O)CC(=O)N(C)CBr	[CH2-]S(=O)(=O)CC(=O)N(C)CBr	2.704
CCC1C(=O)[N]C1OC(C)=O	CCC1C(=O)[N-]C1OC(C)=O	3.237
CN(CBr)C(=O)[CH]S(C)(=O)=O	CN(CBr)C(=O)[CH-]S(C)(=O)=O	3.439
[C]#Cc1cnccc1CO	[C-]#Cc1cnccc1CO	3.523